# Reaction thermochemistry (calculated, gas phase, 298.15 K, machine-learned potential, ±0.03 eV)

| reaction | type | heat of reaction (eV) | ΔG (eV) |
| --- | --- | --- | --- |
| C#CC1CCN(SC)CC1 + ClCl = C#CC1CCN(SC)CC1Cl + Cl | chlorination of a saturated carbon | -1.278 | -1.250 |
| C#CC1CCN(SC)CC1 + [H][H] = C=CC1CCN(SC)CC1 | hydrogenation of the C#C bond to C=C | -1.751 | -1.375 |
| C#CC1CCN([N+](=O)[O-])CC1 + [H][H] = C=CC1CCN([N+](=O)[O-])CC1 | hydrogenation of the C#C bond to C=C | -1.765 | -1.386 |
| C#CC1CCN([N+](=O)[O-])CC1 + ClCl = C#CC1(Cl)CCN([N+](=O)[O-])CC1 + Cl | chlorination of a saturated carbon | -1.274 | -1.220 |